Interaction energies (computed, isolated molecules, molecules kept rigid in the shapes that they have in contact, zero with the same shapes far apart, ±0.1 kcal/mol)

**S=C[C@@H]1CO1 and methyl formate, COC=O, O···C**

{"distance_angstrom": 2.78, "energy_kcal_per_mol": -2.4}
{"distance_angstrom": 2.98, "energy_kcal_per_mol": -4.7}
{"distance_angstrom": 3.18, "energy_kcal_per_mol": -5.2}
{"distance_angstrom": 3.38, "energy_kcal_per_mol": -4.9}
{"distance_angstrom": 3.58, "energy_kcal_per_mol": -4.3}
{"distance_angstrom": 3.88, "energy_kcal_per_mol": -3.3}
{"distance_angstrom": 4.18, "energy_kcal_per_mol": -2.5}
{"distance_angstrom": 4.68, "energy_kcal_per_mol": -1.5}
{"distance_angstrom": 5.18, "energy_kcal_per_mol": -1.0}
{"distance_angstrom": 6.18, "energy_kcal_per_mol": -0.4}
{"distance_angstrom": 7.18, "energy_kcal_per_mol": -0.2}
{"distance_angstrom": 9.18, "energy_kcal_per_mol": -0.1}

**[C-]#[N+]CC#C and methylamine, CN, C···N**

{"distance_angstrom": 2.81, "energy_kcal_per_mol": -2.7}
{"distance_angstrom": 3.01, "energy_kcal_per_mol": -5.1}
{"distance_angstrom": 3.21, "energy_kcal_per_mol": -5.7}
{"distance_angstrom": 3.41, "energy_kcal_per_mol": -5.4}
{"distance_angstrom": 3.61, "energy_kcal_per_mol": -4.8}
{"distance_angstrom": 3.91, "energy_kcal_per_mol": -3.7}
{"distance_angstrom": 4.21, "energy_kcal_per_mol": -2.8}
{"distance_angstrom": 4.71, "energy_kcal_per_mol": -1.8}
{"distance_angstrom": 5.21, "energy_kcal_per_mol": -1.1}
{"distance_angstrom": 6.21, "energy_kcal_per_mol": -0.5}
{"distance_angstrom": 7.21, "energy_kcal_per_mol": -0.3}
{"distance_angstrom": 9.21, "energy_kcal_per_mol": -0.1}

**pyrrole, c1cc[nH]c1 and [SiH4], C···Si**

{"distance_angstrom": 3.14, "energy_kcal_per_mol": -1.1}
{"distance_angstrom": 3.34, "energy_kcal_per_mol": -2.4}
{"distance_angstrom": 3.54, "energy_kcal_per_mol": -2.6}
{"distance_angstrom": 3.74, "energy_kcal_per_mol": -2.5}
{"distance_angstrom": 3.94, "energy_kcal_per_mol": -2.2}
{"distance_angstrom": 4.24, "energy_kcal_per_mol": -1.6}
{"distance_angstrom": 4.54, "energy_kcal_per_mol": -1.2}
{"distance_angstrom": 5.04, "energy_kcal_per_mol": -0.7}
{"distance_angstrom": 5.54, "energy_kcal_per_mol": -0.4}
{"distance_angstrom": 6.54, "energy_kcal_per_mol": -0.2}
{"distance_angstrom": 7.54, "energy_kcal_per_mol": -0.1}
{"distance_angstrom": 9.54, "energy_kcal_per_mol": 0.0}

**nitrogen, N#N and cyclopentadiene, C1=CCC=C1, N···C**

{"distance_angstrom": 3.05, "energy_kcal_per_mol": -0.4}
{"distance_angstrom": 3.25, "energy_kcal_per_mol": -1.2}
{"distance_angstrom": 3.45, "energy_kcal_per_mol": -1.4}
{"distance_angstrom": 3.65, "energy_kcal_per_mol": -1.3}
{"distance_angstrom": 3.85, "energy_kcal_per_mol": -1.2}
{"distance_angstrom": 4.15, "energy_kcal_per_mol": -0.9}
{"distance_angstrom": 4.45, "energy_kcal_per_mol": -0.6}
{"distance_angstrom": 4.95, "energy_kcal_per_mol": -0.4}
{"distance_angstrom": 5.45, "energy_kcal_per_mol": -0.2}
{"distance_angstrom": 6.45, "energy_kcal_per_mol": -0.1}
{"distance_angstrom": 7.45, "energy_kcal_per_mol": 0.0}
{"distance_angstrom": 9.45, "energy_kcal_per_mol": 0.0}

**C[C@@H](O)[C@@H](O)[SiH3] and methylamine, CN, H···N**

{"distance_angstrom": 1.46, "energy_kcal_per_mol": -3.6}
{"distance_angstrom": 1.66, "energy_kcal_per_mol": -8.8}
{"distance_angstrom": 1.86, "energy_kcal_per_mol": -9.9}
{"distance_angstrom": 2.06, "energy_kcal_per_mol": -9.3}
{"distance_angstrom": 2.26, "energy_kcal_per_mol": -8.1}
{"distance_angstrom": 2.56, "energy_kcal_per_mol": -6.2}
{"distance_angstrom": 2.86, "energy_kcal_per_mol": -4.6}
{"distance_angstrom": 3.36, "energy_kcal_per_mol": -2.9}
{"distance_angstrom": 3.86, "energy_kcal_per_mol": -1.8}
{"distance_angstrom": 4.86, "energy_kcal_per_mol": -0.8}
{"distance_angstrom": 5.86, "energy_kcal_per_mol": -0.4}
{"distance_angstrom": 7.86, "energy_kcal_per_mol": -0.2}

**N#CCC(=O)O and acetaldehyde, CC=O, H···O**

{"distance_angstrom": 1.35, "energy_kcal_per_mol": -2.9}
{"distance_angstrom": 1.55, "energy_kcal_per_mol": -9.9}
{"distance_angstrom": 1.75, "energy_kcal_per_mol": -11.4}
{"distance_angstrom": 1.95, "energy_kcal_per_mol": -10.6}
{"distance_angstrom": 2.15, "energy_kcal_per_mol": -9.2}
{"distance_angstrom": 2.45, "energy_kcal_per_mol": -7.0}
{"distance_angstrom": 2.75, "energy_kcal_per_mol": -5.2}
{"distance_angstrom": 3.25, "energy_kcal_per_mol": -3.3}
{"distance_angstrom": 3.75, "energy_kcal_per_mol": -2.1}
{"distance_angstrom": 4.75, "energy_kcal_per_mol": -1.1}
{"distance_angstrom": 5.75, "energy_kcal_per_mol": -0.6}
{"distance_angstrom": 7.75, "energy_kcal_per_mol": -0.3}